Relaxed molecules, calculated positions (bohr). Atoms in no particular order

{"atoms": ["H", "H", "H", "H", "C", "O", "H", "H", "C", "C", "N", "C", "O", "H", "H", "O", "H", "N", "C", "O", "H", "H", "H", "H", "C", "C", "H"],
 "positions": [[5.333, -5.944, -0.313], [-1.889, 9.053, -0.3], [-1.784, -3.616, 0.481], [3.364, -2.697, 2.381], [2.198, -4.007, 1.302], [1.583, 1.246, 0.486], [-1.257, 7.569, 2.663], [-5.36, -0.744, 2.085], [-2.523, 7.653, 1.051], [-0.228, -0.191, 0.33], [-4.837, -0.986, 0.256], [-2.863, 0.83, -0.33], [-2.468, 5.289, -0.279], [1.708, -5.582, 2.531], [4.869, 0.095, -0.623], [6.011, -1.018, -1.514], [2.509, -6.296, -2.052], [-0.125, -2.696, 0.655], [-3.184, 3.309, 1.088], [-4.013, 3.416, 3.206], [-6.383, -0.65, -0.813], [-2.838, 1.217, -2.351], [5.613, -3.616, -4.285], [-4.429, 8.061, 1.695], [4.49, -2.825, -2.75], [3.66, -4.947, -0.993], [2.834, -1.924, -3.603]]}

Bonds of each atom but hydrogen, with their lengths:
C5: H4 2.059, H14 2.057, N18 2.745, C26 2.879
O6: C10 2.317
C9: H2 2.046, H7 2.051, O13 2.713, H24 2.053
C10: O6 2.317, C12 2.902, N18 2.528
N11: H8 1.918, C12 2.746, H21 1.909
C12: C10 2.902, N11 2.746, C19 2.874, H22 2.058
O13: C9 2.713, C19 2.510
O16: H15 1.827, C25 2.666
N18: H3 1.905, C5 2.745, C10 2.528
C19: C12 2.874, O13 2.510, O20 2.277
O20: C19 2.277
C25: O16 2.666, H23 2.060, C26 2.877, H27 2.069
C26: H1 2.063, C5 2.879, H17 2.065, C25 2.877

Double bonds: O6=C10, C19=O20

SMILES: COC(=O)[C@H](N)C(=O)NCCCO

Atoms in the order of the SMILES: C9, O13, C19, O20, C12, N11, C10, O6, N18, C5, C26, C25, O16

{"atoms": ["O", "H", "H", "H", "C", "C", "C", "H", "C", "C", "H", "C", "C", "H", "H", "H", "C", "H", "H", "H", "H", "C", "O", "C"],
 "positions": [[7.682, 1.229, -3.584], [-3.977, 2.678, 0.309], [2.297, 0.431, 4.242], [8.639, 0.3, -4.829], [4.457, 0.78, -0.538], [2.197, -0.837, 0.268], [0.302, -1.048, -1.829], [3.842, 2.638, -1.182], [-3.247, 0.784, 0.725], [-1.346, 0.984, 2.823], [2.937, -2.725, 0.674], [6.025, -0.426, -2.577], [-5.469, -0.796, 1.552], [-8.284, 2.004, 1.286], [-2.023, 1.752, 4.596], [-3.351, -0.504, -3.241], [-2.097, -0.297, -1.634], [-9.357, -1.149, 2.34], [-5.044, -2.75, 2.01], [0.972, -1.855, -3.586], [5.72, 1.104, 1.065], [-7.828, 0.062, 1.737], [5.901, -2.593, -3.254], [1.053, 0.239, 2.625]]}

Bonds of each atom but hydrogen, with their lengths:
O1: H4 1.825, C12 2.549
C5: C6 2.893, H8 2.060, C12 2.841, H21 2.066
C6: C5 2.893, C7 2.834, H11 2.068, C24 2.832
C7: C6 2.834, C17 2.521, H20 2.046
C9: H2 2.072, C10 2.838, C13 2.849, C17 2.838
C10: C9 2.838, H15 2.047, C24 2.520
C12: O1 2.549, C5 2.841, O23 2.274
C13: C9 2.849, H19 2.051, C22 2.517
C17: C7 2.521, C9 2.838, H16 2.049
C22: C13 2.517, H14 2.045, H18 2.042
O23: C12 2.274
C24: H3 2.049, C6 2.832, C10 2.520

Double bonds: C7=C17, C10=C24, C12=O23, C13=C22

SMILES: C=C[C@@H]1C=C[C@@H](CC(=O)O)C=C1

Atoms in the order of the SMILES: C22, C13, C9, C17, C7, C6, C5, C12, O23, O1, C24, C10